Computed bond dissociation enthalpy by substituent (isolated molecules, 298.15 K, ±0.4 kcal/mol)

substituent: molecule; product; bond dissociation enthalpy (kcal/mol)
acetyl: CC(=O)CCCBr; [CH2]C(C)=O + [CH2]CBr; 83.1
trifluoromethyl: FC(F)(F)CCCBr; [CH2]C(F)(F)F + [CH2]CBr; 90.6
aminomethyl: NCCCCBr; [CH2]CN + [CH2]CBr; 87.9
ethyl: CCCCCBr; [CH2]CC + [CH2]CBr; 87.1
trimethylsilyl: C[Si](C)(C)CCCBr; [CH2][Si](C)(C)C + [CH2]CBr; 84.9